Bond strengths (calculated, isolated molecules, 298.15 K, some bonds left out, ±0.02 eV):

CC#CC(F)F:

bond: radicals formed; bond dissociation enthalpy (eV)
C-C: [CH3] + [C]#CC(F)F; 5.556
C-C: [C]#CC + F[CH]F; 5.344
C-F: CC#C[CH]F + [F]; 4.641
C-H: CC#C[C](F)F + [H]; 4.111
C-H: [CH2]C#CC(F)F + [H]; 3.997

CC(C)(C=O)CC(N)=O:

N-H: CC(C)(C=O)CC([NH])=O + [H]; 4.950
C-H: [CH2]C(C)(C=O)CC(N)=O + [H]; 4.413
C-N: CC(C)(C=O)C[C]=O + [NH2]; 4.357
C-H: CC(C)([C]=O)CC(N)=O + [H]; 3.925
C-C: [CH2]C(C)(C)C=O + N[C]=O; 3.843
C-C: C[C](C)CC(N)=O + [CH]=O; 3.585
C-C: [CH3] + C[C](C=O)CC(N)=O; 3.276
C-C: C[C](C)C=O + [CH2]C(N)=O; 3.218

CSc1ccc(Cl)o1:

C-H: CSc1c[c]c(Cl)o1 + [H]; 5.245
C-H: CSc1[c]cc(Cl)o1 + [H]; 5.212
C-Cl: CSc1cc[c]o1 + [Cl]; 4.360
C-H: [CH2]Sc1ccc(Cl)o1 + [H]; 4.162
C-S: C[S] + Clc1cc[c]o1; 4.099
C-S: [CH3] + [S]c1ccc(Cl)o1; 2.583

C=CCCOC(F)(F)F:

C-F: C=CCCO[C](F)F + [F]; 5.560
C-H: [CH]=CCCOC(F)(F)F + [H]; 4.820
C-H: C=[C]CCOC(F)(F)F + [H]; 4.700
C-O: C=CCC[O] + F[C](F)F; 4.562
C-C: [CH]=C + [CH2]COC(F)(F)F; 4.396
C-O: [CH2]CC=C + [O]C(F)(F)F; 4.315
C-H: C=CC[CH]OC(F)(F)F + [H]; 4.302
C-H: C=C[CH]COC(F)(F)F + [H]; 3.806
C-C: [CH2]C=C + [CH2]OC(F)(F)F; 3.313

CCc1cc(C)no1:

C-H: CCc1[c]c(C)no1 + [H]; 5.235
C-C: [CH2]C + Cc1c[c]on1; 4.766
C-C: CCc1c[c]no1 + [CH3]; 4.707
C-H: [CH2]Cc1cc(C)no1 + [H]; 4.390
C-H: [CH2]c1cc(CC)on1 + [H]; 4.004
C-H: C[CH]c1cc(C)no1 + [H]; 3.730
C-C: [CH3] + [CH2]c1cc(C)no1; 3.334

Cc1ccc(CP)cc1:

C-H: Cc1c[c]c(CP)cc1 + [H]; 4.878
C-H: Cc1[c]cc(CP)cc1 + [H]; 4.876
C-C: [CH3] + PCc1cc[c]cc1; 4.485
C-C: Cc1cc[c]cc1 + [CH2]P; 4.308
C-H: [CH2]c1ccc(CP)cc1 + [H]; 3.863
C-H: Cc1ccc([CH]P)cc1 + [H]; 3.760
P-H: Cc1ccc(C[PH])cc1 + [H]; 3.533
C-P: [CH2]c1ccc(C)cc1 + [PH2]; 2.560

CN(CS)N=O:

C-H: [CH2]N(CS)N=O + [H]; 3.968
C-H: CN([CH]S)N=O + [H]; 3.834
S-H: CN(C[S])N=O + [H]; 3.831
C-N: [CH3] + O=N[N]CS; 3.059
C-S: [CH2]N(C)N=O + [SH]; 2.781
C-N: C[N]N=O + [CH2]S; 2.739
N-N: C[N]CS + [N]=O; 1.979

C=CC(C)(C)CCC:

C-H: [CH]=CC(C)(C)CCC + [H]; 4.798
C-H: C=[C]C(C)(C)CCC + [H]; 4.665
C-H: [CH2]C(C)(C=C)CCC + [H]; 4.439
C-H: [CH2]CCC(C)(C)C=C + [H]; 4.392
C-H: C=CC(C)(C)[CH]CC + [H]; 4.305
C-H: C=CC(C)(C)C[CH]C + [H]; 4.254
C-C: [CH]=C + CCC[C](C)C; 4.223
C-C: [CH2]C(C)(C)C=C + [CH2]C; 3.850
C-C: [CH2]CC(C)(C)C=C + [CH3]; 3.849
C-C: C=C[C](C)CCC + [CH3]; 3.151
C-C: C=C[C](C)C + [CH2]CC; 3.118